Isomers (calculated, isolated molecules, 298.15 K)

**C6H10O4 (±0.8 kJ/mol)**

isomer: ΔH relative to the lowest isomer listed (kJ/mol)
COCO/C=C/CC(=O)O: 2.8
COCO/C=C\CC(=O)O: 0.0

**C8H15FN2 (±0.9 kJ/mol)**

CN1[C@@H](CN)C[C@@H]2[C@H]1C[C@@H]2F: 9.7
CN1[C@@H](CN)C[C@@H]2[C@H](F)C[C@@H]21: 0.0
CN1[C@@H](CN)C[C@@H]2[C@H](F)C[C@H]21: 103.6
CN1[C@@H](CN)C[C@@H]2[C@@H](F)C[C@@H]21: 2.2

**C10H18N3O2PS (±3 kJ/mol)**

C[P@@](CC(N)=O)c1snnc1OCC(C)(C)C: 12.0
CN[C@@H](CCP(C)C)Sc1cnc(C(N)=O)o1: 0.0